Geometry, calculated (isolated molecules, Å, at the energy minimum)

**CCCOC(=O)NCS(C)(=O)=O, C6H13NO4S**

Rotational constants (GHz): 1.804, 0.368, 0.348

25
C6H13NO4S
N 1.2876 1.3968 -0.7385
H 1.9008 2.1616 -2.5862
C 0.8284 -0.6621 2.1046
O 1.0756 -0.8648 -0.5487
H 1.5409 0.4166 -2.5407
H -0.4769 -2.0133 4.1126
C 1.1160 0.2347 -0.0447
H -2.3738 0.6655 -2.7346
C -1.3879 0.4452 -2.3312
H 1.1836 -0.3478 3.0832
O 1.0168 0.4935 1.2670
H 1.1252 2.2601 -0.2494
H -0.9527 -1.3468 1.1562
C 1.2526 1.3945 -2.1644
H -1.4246 0.3947 -1.2470
H -0.2296 -3.1221 2.7646
H -0.9909 -0.4726 -2.7538
H -1.8507 -2.5602 3.1582
S -0.3685 1.7996 -2.8213
H 1.4539 -1.4719 1.7342
C -0.6242 -1.0799 2.1610
O -0.8194 2.9737 -2.1286
O -0.2523 1.7981 -4.2495
H -1.2237 -0.2314 2.4935
C -0.8061 -2.2616 3.1033

**C=C(CO)CO/C=C/CCO, C8H14O3**

Rotational constants (GHz): 2.128, 0.488, 0.460

25
C8H14O3
C -2.4392 1.5383 -0.0040
C -0.3288 1.3455 1.2800
H -1.1266 3.2084 -1.5150
H -0.4494 -3.5641 0.2251
H 1.3087 -2.5450 1.4816
H 0.2114 2.0579 -1.5145
C 0.6009 -3.4553 -0.0664
H -0.2441 2.1400 2.0190
O 1.0217 1.0583 0.9204
H 0.8908 -4.3490 -0.6152
C 0.3471 -0.9753 -0.2164
H 2.2999 -0.2003 0.0141
O 0.3767 3.6907 -0.2501
H 1.1389 3.2479 0.1316
C -1.1449 1.8303 0.1135
O 1.4344 -3.4075 1.0761
H -0.7094 -0.8356 -0.0299
C 0.7657 -2.2184 -0.9420
H -2.9359 0.8777 0.6946
C -0.4124 2.6921 -0.8774
C 1.2429 -0.0820 0.2141
H -0.7882 0.4747 1.7526
H 0.1659 -2.3463 -1.8457
H 1.8111 -2.1422 -1.2456
H -3.0370 1.9592 -0.8004

**C=C(CO)CO/C=C\CCO, C8H14O3**

Rotational constants (GHz): 1.654, 0.787, 0.620

25
C8H14O3
H -0.0315 -3.0785 2.1802
H 0.8625 -2.6676 0.7113
H -1.9281 1.7280 -0.0661
O -2.0301 -0.6170 -1.4174
H -0.9265 -0.7897 0.9938
C 1.0107 -1.2002 2.2849
C -0.7611 -0.1976 -1.8840
C -0.0932 2.0978 -2.5652
H 0.1106 3.1383 -2.3504
H 1.7665 -1.7045 2.8865
H 0.0274 -0.7686 -1.3857
C -0.5416 1.2674 -1.6234
C 1.0612 0.7974 0.7445
C 1.6860 -0.1651 1.4228
O -0.9723 -1.7543 0.9548
H 0.0712 1.7568 -3.5781
H 2.7635 -0.1793 1.3435
C 0.2365 -2.2609 1.5103
H -1.8789 -1.2995 -0.7533
H -0.5016 2.7877 -0.1118
H 1.5859 1.5229 0.1360
C -0.8563 1.7634 -0.2429
O -0.2991 0.9290 0.7831
H -0.6809 -0.3851 -2.9563
H 0.3192 -0.7209 2.9828